A relaxed molecule: calculated positions (Å); atoms in the order of the SMILES, hydrogens last

17
C6H10O
C 1.822 -0.168 -0.964
C 0.516 0.440 -1.338
O 0.478 0.705 -2.682
C -0.504 0.718 -0.519
C -0.529 0.457 0.942
C -1.675 -0.331 1.520
C -0.299 -0.930 1.483
H 2.631 0.509 -1.238
H 1.974 -1.097 -1.514
H 1.870 -0.367 0.101
H -0.374 1.093 -2.892
H -1.383 1.193 -0.948
H -0.173 1.262 1.574
H -2.403 -0.717 0.822
H -2.072 -0.024 2.475
H -0.117 -1.713 0.763
H 0.236 -1.030 2.414

SMILES: C/C(O)=C\C1CC1